A relaxed molecule, computed positions (pm). Atoms in no particular order

atom x y z
C1 56.1 -98.8 214.7
C2 -68.1 147.0 -217.0
C3 137.4 -171.7 111.4
H4 -113.7 51.2 -243.6
H5 -229.1 -2.4 83.7
H6 -212.5 184.5 -63.7
H7 -66.7 282.8 -52.0
H8 156.4 -289.8 -61.7
C9 -45.5 85.0 24.8
Br10 323.2 -163.5 148.0
H11 -15.8 -240.5 -10.6
O12 -81.2 -94.8 183.4
H13 62.2 84.2 35.7
H14 106.8 65.9 -194.5
H15 95.6 2.2 228.6
C16 90.9 -238.1 6.5
H17 64.2 -151.4 309.7
O18 71.9 143.3 -239.2
C19 -103.7 182.3 -73.1
H20 -106.9 222.8 -284.8
C21 -121.3 -0.5 93.5

Bonds of each atom but hydrogen, with their lengths:
C1: C3 150.3, O12 140.9, H15 109.3, H17 108.9
C2: H4 109.4, O18 141.8, C19 152.4, H20 108.8
C3: C1 150.3, Br10 189.5, C16 132.6
C9: H13 108.3, C19 149.8, C21 133.3
Br10: C3 189.5
O12: C1 140.9, C21 136.3
C16: C3 132.6, H8 107.8, H11 108.1
O18: C2 141.8, H14 96.0
C19: C2 152.4, H6 109.2, H7 109.2, C9 149.8
C21: H5 108.3, C9 133.3, O12 136.3

Double bonds: C3=C16, C9=C21

SMILES: C=C(Br)CO/C=C/CCO

Atoms in the order of the SMILES: C16, C3, Br10, C1, O12, C21, C9, C19, C2, O18